**Isomers (calculated, gas phase, 298.15 K)**

C18H26N4O (±1 kcal/mol):

isomer	enthalpy above the lowest of these (kcal/mol)
O=C(N[C@H]1CC[C@@H]2CCCC[C@H]2C1)c1nncc2c1CCNC2	0.0
O=C(N[C@H]1CCc2cnncc21)N1CC[C@H]2CCCCC[C@@H]2C1	10.3

C12H11ClO3 (±0.3 kcal/mol):

isomer	enthalpy above the lowest of these (kcal/mol)
COC(=O)/C=C\C(=O)Cc1ccc(Cl)cc1	3.1
COC(=O)/C=C/C(=O)Cc1ccc(Cl)cc1	0.0

C15H22N4O2 (±0.3 kcal/mol):

isomer	enthalpy above the lowest of these (kcal/mol)
C[C@H]1CCO[C@]2(/C=C/c3c[nH]cn3)N[C@@H](/C=N/O)C[C@H]2C1	1.0
C[C@H]1CCO[C@@]2(/C=C/c3c[nH]cn3)N[C@@H](/C=N\O)C[C@@H]2C1	2.3
C[C@H]1CCO[C@]2(/C=C\c3c[nH]cn3)N[C@H](/C=N/O)C[C@H]2C1	4.1
C[C@H]1CCO[C@]2(/C=C\c3c[nH]cn3)N[C@@H](/C=N/O)C[C@@H]2C1	0.0

C13H12 (±0.6 kcal/mol):

isomer	enthalpy above the lowest of these (kcal/mol)
C#C/C=C/c1cccc(CC=C)c1	68.5
Cc1cccc(-c2ccccc2)c1	0.0
c1ccc(Cc2ccccc2)cc1	4.5
C#CC[C@@H]1[C@H]2[C@H](c3ccccc3)[C@@H]12	97.6
C#CCCc1cccc(C#CC)c1	78.6